## Isomers (computed, gas phase, 298.15 K)

### C13H19F3N6O2 (±1 kcal/mol)

| isomer | enthalpy above the lowest of these (kcal/mol) |
| --- | --- |
| CN(C)c1nncc(C(F)(F)F)c1C(=O)N[C@@H]1CCOC[C@H]1NN | 42.1 |
| NC(=O)[C@@H](N)N[C@H]1CC[C@H](COc2ncnnc2C(F)(F)F)CC1 | 0.0 |

### C8H11BrO (±0.5 kcal/mol)

| isomer | enthalpy above the lowest of these (kcal/mol) |
| --- | --- |
| O=C(/C=C/CBr)CC1CC1 | 22.9 |
| CC#CCC[C@@H](Br)C(C)=O | 22.6 |
| O=C(/C=C/CC1CC1)CBr | 23.5 |
| CC#CCC[C@@H](Br)[C@@H]1CO1 | 50.1 |
| CCC[C@@H](Br)c1ccco1 | 0.0 |

### C7H10O3 (±0.2 kcal/mol)

| isomer | enthalpy above the lowest of these (kcal/mol) |
| --- | --- |
| C=CCO/C=C\C(=O)OC | 4.3 |
| C=CCO/C=C/C(=O)OC | 0.0 |

### C8H11NO (±0.5 kcal/mol)

| isomer | enthalpy above the lowest of these (kcal/mol) |
| --- | --- |
| CC(=O)CN1C=CC=CC1 | 32.2 |
| C=CO[C@@H](/C=C/C)CC#N | 42.6 |
| CC(C)c1ncccc1O | 2.9 |
| C#CC/C=C/N[C@@H](O)C=C | 75.0 |
| NCc1ccc(C2CC2)o1 | 38.3 |
| N#C/C=C/OCC1CCC1 | 47.6 |
| NCOCc1ccccc1 | 13.8 |
| CC#C/C=C/C(=O)CCN | 53.0 |
| CC(C)[C@@H](C=O)/C=C\C#N | 25.8 |
| C[C@@H](O)c1ccc(N)cc1 | 0.4 |
| N[C@@H](O)Cc1ccccc1 | 0.0 |
| C=C[C@@H]1CCC[C@@H](C#N)O1 | 29.4 |